**Calculated conformers of CCC/C(=N/O)Oc1ccccc1 (isolated molecules, atoms numbered as in the SMILES, hydrogens last, ±0.004 eV)**

conformer,shape,ΔE (eV)
1,C1-C2-C3-C4 177°; C2-C3-C4-N5 117°; C4-N5-O6-H21 -180°; C3-C4-O7-C8 123°; C4-O7-C8-C9 -17°,0.000
2,C1-C2-C3-C4 -74°; C2-C3-C4-N5 113°; C4-N5-O6-H21 -178°; C3-C4-O7-C8 127°; C4-O7-C8-C9 166°,0.009
3,C1-C2-C3-C4 178°; C2-C3-C4-N5 116°; C4-N5-O6-H21 179°; C3-C4-O7-C8 -47°; C4-O7-C8-C9 138°,0.010
4,C1-C2-C3-C4 -59°; C2-C3-C4-N5 118°; C4-N5-O6-H21 2°; C3-C4-O7-C8 -54°; C4-O7-C8-C9 140°,0.011